Electron affinities of radicals, computed (isolated molecules, 298.15 K, ±1.9 kJ/mol)

radical: anion; electron affinity (kJ/mol)
[O]C(=O)CC=CCCO: O=C([O-])CC=CCCO; 370
O=C(O)[CH]C=CCCO: O=C(O)[CH-]C=CCCO; 193
[C]#CCCC(=S)OC: [C-]#CCCC(=S)OC; 298
CCCCC[CH]C=O: CCCCC[CH-]C=O; 175
COCN1CC1B([O])O: COCN1CC1B([O-])O; 296
CC(C)(C)CC(C)(C)[NH]: CC(C)(C)CC(C)(C)[NH-]; 94
[CH2]C(=O)C(C)N: [CH2-]C(=O)C(C)N; 196
C[C](N)C(C)=O: CC(=O)[C-](C)N; 91
CC(=O)C(C)[NH]: CC(=O)C(C)[NH-]; 133